Computed enthalpies of isomers (gas phase, 298.15 K)

**C10H15ClN2O5 (±0.8 kcal/mol)**

isomer: ΔH relative to the lowest isomer listed (kcal/mol)
COC(=O)[C@]1(N)O[C@H]2CC[C@H]2[C@@](C)([N+](=O)[O-])[C@H]1Cl: 0.0
C[C@H]1CC[C@](Cl)(C=O)[C@](C(=O)[N+](=O)[O-])(N(C)C)O1: 15.2

**C6H8O3S (±0.2 kcal/mol)**

CC(=O)[C@H]1C[C@H](S)OC1=O: 0.0
CC(=O)[C@H]1C[C@@H](S)OC1=O: 0.9

**C7H13BrO (±0.4 kcal/mol)**

CC(=O)[C@H](Br)CC(C)C: 0.0
CCCC[C@H](Br)[C@H]1CO1: 28.6
COC[C@H](Br)C1CCC1: 32.6